## Molecules in contact, calculated (gas phase, best geometry found, against the relaxed molecules far apart, machine-learned potential, ±0.1 kcal/mol)

{"pair": "C=CNC(=O)O with dimethylamine (CNC)", "interaction_energy_kcal_per_mol": -12.2, "closest_contact": "H···N 1.67 Å"}
{"pair": "O=C1C[C@@H]1Cl with fluoromethane (CF)", "interaction_energy_kcal_per_mol": -4.6, "closest_contact": "H···F 2.59 Å"}
{"pair": "OCSCBr with aniline (Nc1ccccc1)", "interaction_energy_kcal_per_mol": -5.6, "closest_contact": "O···H 2.35 Å"}
{"pair": "CSCCCF with dimethyl sulfide (CSC)", "interaction_energy_kcal_per_mol": -4.2, "closest_contact": "F···H 2.46 Å"}
{"pair": "OCC(Br)Br with hydrogen chloride (Cl)", "interaction_energy_kcal_per_mol": -5.3, "closest_contact": "O···H 1.88 Å"}
{"pair": "C[C@@H](O)C(F)F with acetone (CC(C)=O)", "interaction_energy_kcal_per_mol": -7.8, "closest_contact": "H···O 1.86 Å"}
{"pair": "pyridinium (c1cc[nH+]cc1) with fluorine (FF)", "interaction_energy_kcal_per_mol": -2.4, "closest_contact": "H···F 2.20 Å"}
{"pair": "SC1=NCCO1 with acetaldehyde (CC=O)", "interaction_energy_kcal_per_mol": -6.2, "closest_contact": "H···O 2.02 Å"}